Proton affinities, computed (isolated molecules, 298.15 K, ±0.5 kcal/mol):

O=C(O)C1CC(F)OC1=O

ion formed	atom	proton affinity (kcal/mol)
O=C(O)C1CC(F)OC1=[OH+]	O	194.8
O=C1OC(F)CC1C(O)=[OH+]	O	192.8

COC(=O)CC(=O)NCC(F)(F)F

ion formed	atom	proton affinity (kcal/mol)
COC(=O)CC(=[OH+])NCC(F)(F)F	O	211.6

CCc1ccc2nc[nH]c2c1

ion formed	atom	proton affinity (kcal/mol)
CCc1ccc2[nH+]c[nH]c2c1	N	230.1

CC(=O)Oc1ccnc(C(=O)O)n1

ion formed	atom	proton affinity (kcal/mol)
CC(=O)Oc1cc[nH+]c(C(=O)O)n1	N	216.6
CC(=O)Oc1ccnc(C(=O)O)[nH+]1	N	215.9
CC(=O)Oc1ccnc(C(O)=[OH+])n1	O	205.0
CC(=[OH+])Oc1ccnc(C(=O)O)n1	O	188.5

CN(C)C1CC(=O)N(CN)C1

ion formed	atom	proton affinity (kcal/mol)
C[NH+](C)C1CC(=O)N(CN)C1	N	226.8
CN(C)C1CC(=[OH+])N(CN)C1	O	225.3
CN(C)C1CC(=O)N(C[NH3+])C1	N	222.9